Conformers, calculated (gas phase, atoms numbered as in the SMILES, hydrogens last, ±0.4 kJ/mol):

**CC(=O)NN1CCO[C@H](C#N)C1**

| conformer | shape | energy above the lowest (kJ/mol) |
| --- | --- | --- |
| 1 | C1-C2-N4-N5 -179°; C2-N4-N5-C6 -64°; N4 on N5 equatorial; C10 on C9 axial | 0.00 |
| 2 | C1-C2-N4-N5 177°; C2-N4-N5-C6 -62°; N4 on N5 equatorial; C10 on C9 axial | 0.18 |
| 3 | C1-C2-N4-N5 4°; C2-N4-N5-C6 115°; N4 on N5 equatorial; C10 on C9 axial | 2.71 |
| 4 | C1-C2-N4-N5 178°; C2-N4-N5-C6 64°; N4 on N5 equatorial; C10 on C9 equatorial | 5.02 |
| 5 | C1-C2-N4-N5 -14°; C2-N4-N5-C6 -105°; N4 on N5 equatorial; C10 on C9 equatorial | 7.03 |

**CC(=O)NN1CCO[C@H](C(C)(C)C)C1**

| conformer | shape | energy above the lowest (kJ/mol) |
| --- | --- | --- |
| 1 | C1-C2-N4-N5 2°; C2-N4-N5-C6 -121°; O8-C9-C10-C11 178°; N4 on N5 equatorial; C10 on C9 equatorial | 0.00 |
| 2 | C1-C2-N4-N5 172°; C2-N4-N5-C6 -82°; O8-C9-C10-C11 61°; N4 on N5 equatorial; C10 on C9 equatorial | 9.10 |
| 3 | C1-C2-N4-N5 1°; C2-N4-N5-C6 60°; O8-C9-C10-C11 179°; N4 on N5 equatorial; C10 on C9 equatorial | 20.55 |
| 4 | C1-C2-N4-N5 178°; C2-N4-N5-C6 62°; O8-C9-C10-C11 59° | 27.79 |
| 5 | C1-C2-N4-N5 -178°; C2-N4-N5-C6 -71°; O8-C9-C10-C11 176° | 28.29 |

**CC(=O)NN1CCO[C@H](C(C)=O)C1**

| conformer | shape | energy above the lowest (kJ/mol) |
| --- | --- | --- |
| 1 | C1-C2-N4-N5 176°; C2-N4-N5-C6 65°; O8-C9-C10-C11 -7°; N4 on N5 equatorial; C10 on C9 equatorial | 0.00 |
| 2 | C1-C2-N4-N5 11°; C2-N4-N5-C6 -132°; O8-C9-C10-C11 20°; N4 on N5 equatorial; C10 on C9 equatorial | 0.38 |
| 3 | C1-C2-N4-N5 13°; C2-N4-N5-C6 -137°; O8-C9-C10-C11 4°; N4 on N5 equatorial; C10 on C9 equatorial | 0.50 |
| 4 | C1-C2-N4-N5 -176°; C2-N4-N5-C6 -65°; O8-C9-C10-C11 29°; N4 on N5 equatorial; C10 on C9 axial | 6.56 |